**Computed proton affinities of CCC1CCCC(C(N)=O)N1 (isolated molecules, 298.15 K, ±2 kJ/mol)**

ion formed: atom, proton affinity (kJ/mol)
- CCC1CCCC(C(N)=O)[NH2+]1: N, 966
- CCC1CCCC(C(N)=[OH+])N1: O, 917